# Calculated isomers (isolated molecules, 298.15 K, ±0.2 kcal/mol)

## C4H4FN5O2

isomer: enthalpy above the lowest of these (kcal/mol)
O/N=C/n1ncc(/C(F)=N\O)n1: 1.3
O/N=C\n1ncc(/C(F)=N\O)n1: 1.0
O/N=C(\F)c1cnn(/C=N/O)n1: 0.3
O/N=C\n1ncc(/C(F)=N/O)n1: 0.0

## C14H13NO

C=C/C=C\O[C@H](C=C)c1ccc(C#N)cc1: 0.4
C=C/C=C/O[C@H](C=C)c1ccc(C#N)cc1: 0.0

## C4H6N2O2S

NC(=O)CC(=O)/N=C\S: 0.8
NC(=O)CC(=O)/N=C/S: 0.0